Tautomers, calculated (gas phase, 298.15 K, ±0.018 to 0.04 eV)

tautomer A: tautomer B, ΔH (A to B) (eV), ΔG (A to B) (eV), B at equilibrium (%)
CNC(=Nc1cccc(C(N)=O)c1)c1cncs1: CNC(=Nc1cccc(C(=N)O)c1)c1cncs1, 0.499, 0.510, <1
CNC(=Nc1cccc(C(N)=O)c1)c1cncs1: CN=C(Nc1cccc(C(N)=O)c1)c1cncs1, 0.176, 0.167, <1
CNC(=Nc1cccc(C(N)=O)c1)c1cncs1: CN=C(Nc1cccc(C(=N)O)c1)c1cncs1, 0.679, 0.688, <1
CC(=O)OC(CC1CCC1)c1ccc(Cl)cc1: C=C(O)OC(CC1CCC1)c1ccc(Cl)cc1, 1.113, 1.146, <1
NCC(=O)C1CCSC1: NCC(O)=C1CCSC1, 0.358, 0.393, <1
NCC(=O)C1CCSC1: NC=C(O)C1CCSC1, 0.235, 0.266, <1
NCC(=O)C1CCSC1: N=CC(O)C1CCSC1, 0.291, 0.354, <1
OCc1cc2ccc(O)cc2o1: O=C1C=Cc2cc(CO)oc2C1, 0.606, 0.576, <1
CC(=O)NC1CC(F)CO1: CC(O)=NC1CC(F)CO1, 0.432, 0.449, <1
CC(=O)NC1CC(F)CO1: C=C(O)NC1CC(F)CO1, 1.035, 1.061, <1
C#CC(Cc1ccc(N)cc1)OC(C)=O: C#CC(Cc1ccc(N)cc1)OC(=C)O, 1.133, 1.160, <1
CNC(=O)n1ncc(CCl)c1OC(=O)Sc1nnns1: CN=C(O)n1ncc(CCl)c1OC(=O)Sc1nnns1, 0.697, 0.711, <1
O=CCOC(=O)NCBr: O=CCOC(O)=NCBr, 0.798, 0.794, <1
O=CCOC(=O)NCBr: O=C(NCBr)OC=CO, 0.269, 0.279, <1
O=CCOC(=O)NCBr: OC=COC(O)=NCBr, 1.055, 1.093, <1